Bond dissociation enthalpies (computed, isolated molecules, 298.15 K, some bonds left out, ±3 kJ/mol):

O=C(O)c1cc(O)oc1Cc1ccccc1

{"bond": "C-O", "radicals_formed": "O=[C]c1cc(O)oc1Cc1ccccc1 + [OH]", "bond_dissociation_enthalpy_kj_per_mol": 457}
{"bond": "C-C", "radicals_formed": "O=[C]O + Oc1c[c]c(Cc2ccccc2)o1", "bond_dissociation_enthalpy_kj_per_mol": 482}
{"bond": "C-O", "radicals_formed": "O=C(O)c1c[c]oc1Cc1ccccc1 + [OH]", "bond_dissociation_enthalpy_kj_per_mol": 494}
{"bond": "C-C", "radicals_formed": "[CH2]c1oc(O)cc1C(=O)O + [c]1ccccc1", "bond_dissociation_enthalpy_kj_per_mol": 353}
{"bond": "O-H", "radicals_formed": "[O]C(=O)c1cc(O)oc1Cc1ccccc1 + [H]", "bond_dissociation_enthalpy_kj_per_mol": 460}
{"bond": "C-H", "radicals_formed": "O=C(O)c1[c]c(O)oc1Cc1ccccc1 + [H]", "bond_dissociation_enthalpy_kj_per_mol": 513}
{"bond": "O-H", "radicals_formed": "[O]c1cc(C(=O)O)c(Cc2ccccc2)o1 + [H]", "bond_dissociation_enthalpy_kj_per_mol": 283}
{"bond": "C-H", "radicals_formed": "O=C(O)c1cc(O)oc1[CH]c1ccccc1 + [H]", "bond_dissociation_enthalpy_kj_per_mol": 321}
{"bond": "C-H", "radicals_formed": "O=C(O)c1cc(O)oc1Cc1[c]cccc1 + [H]", "bond_dissociation_enthalpy_kj_per_mol": 471}
{"bond": "C-H", "radicals_formed": "O=C(O)c1cc(O)oc1Cc1c[c]ccc1 + [H]", "bond_dissociation_enthalpy_kj_per_mol": 471}
{"bond": "C-H", "radicals_formed": "O=C(O)c1cc(O)oc1Cc1cc[c]cc1 + [H]", "bond_dissociation_enthalpy_kj_per_mol": 472}

O=C(O)c1cc([N+](=O)[O-])oc1Cl

{"bond": "C-O", "radicals_formed": "O=[C]c1cc([N+](=O)[O-])oc1Cl + [OH]", "bond_dissociation_enthalpy_kj_per_mol": 458}
{"bond": "C-C", "radicals_formed": "O=[C]O + O=[N+]([O-])c1c[c]c(Cl)o1", "bond_dissociation_enthalpy_kj_per_mol": 472}
{"bond": "C-Cl", "radicals_formed": "O=C(O)c1[c]oc([N+](=O)[O-])c1 + [Cl]", "bond_dissociation_enthalpy_kj_per_mol": 422}
{"bond": "O-H", "radicals_formed": "[O]C(=O)c1cc([N+](=O)[O-])oc1Cl + [H]", "bond_dissociation_enthalpy_kj_per_mol": 466}
{"bond": "C-H", "radicals_formed": "O=C(O)c1[c]c([N+](=O)[O-])oc1Cl + [H]", "bond_dissociation_enthalpy_kj_per_mol": 516}
{"bond": "C-N", "radicals_formed": "O=C(O)c1c[c]oc1Cl + O=[N+][O-]", "bond_dissociation_enthalpy_kj_per_mol": 310}

O=Cc1cc(Cc2ccccc2)c([N+](=O)[O-])o1

{"bond": "C-C", "radicals_formed": "[CH]=O + O=[N+]([O-])c1o[c]cc1Cc1ccccc1", "bond_dissociation_enthalpy_kj_per_mol": 439}
{"bond": "C-C", "radicals_formed": "O=Cc1c[c]c([N+](=O)[O-])o1 + [CH2]c1ccccc1", "bond_dissociation_enthalpy_kj_per_mol": 424}
{"bond": "C-C", "radicals_formed": "[CH2]c1cc(C=O)oc1[N+](=O)[O-] + [c]1ccccc1", "bond_dissociation_enthalpy_kj_per_mol": 381}
{"bond": "C-H", "radicals_formed": "O=[C]c1cc(Cc2ccccc2)c([N+](=O)[O-])o1 + [H]", "bond_dissociation_enthalpy_kj_per_mol": 385}
{"bond": "C-H", "radicals_formed": "O=Cc1[c]c(Cc2ccccc2)c([N+](=O)[O-])o1 + [H]", "bond_dissociation_enthalpy_kj_per_mol": 508}
{"bond": "C-H", "radicals_formed": "O=Cc1cc([CH]c2ccccc2)c([N+](=O)[O-])o1 + [H]", "bond_dissociation_enthalpy_kj_per_mol": 343}
{"bond": "C-H", "radicals_formed": "O=Cc1cc(Cc2[c]cccc2)c([N+](=O)[O-])o1 + [H]", "bond_dissociation_enthalpy_kj_per_mol": 470}
{"bond": "C-H", "radicals_formed": "O=Cc1cc(Cc2c[c]ccc2)c([N+](=O)[O-])o1 + [H]", "bond_dissociation_enthalpy_kj_per_mol": 470}
{"bond": "C-H", "radicals_formed": "O=Cc1cc(Cc2cc[c]cc2)c([N+](=O)[O-])o1 + [H]", "bond_dissociation_enthalpy_kj_per_mol": 473}
{"bond": "C-N", "radicals_formed": "O=Cc1cc(Cc2ccccc2)[c]o1 + O=[N+][O-]", "bond_dissociation_enthalpy_kj_per_mol": 312}